Geometry, calculated (isolated molecules, Å, at the energy minimum)

O=C(Nc1cnon1)[C@@H]1CCCC[C@H](C(F)(F)F)c2cncnc21, C14H14F3N5O2

38
O=C(Nc1cnon1)[C@@H]1CCCC[C@H](C(F)(F)F)c2cncnc21 C14H14F3N5O2
C 2.5354 -0.1168 -1.7609
C 1.2717 -0.9934 -1.8172
H 2.4367 0.6777 -2.5032
H 0.7879 -0.9349 0.6607
H 0.2658 1.9520 1.4355
H 1.2950 -1.7007 -0.9873
C -0.5748 0.1952 -0.5308
F 0.2137 -2.5890 -3.2148
C 0.1077 -0.0964 0.7783
C -0.6795 0.2487 -2.8931
H 1.4879 0.8693 2.0976
N -3.8164 -0.8841 4.9586
C -0.0131 -0.1968 -1.7519
N -1.9437 0.1280 2.1099
H 2.9757 -0.2951 0.3464
C -2.7308 -1.0027 4.2515
H 3.3797 -0.7347 -2.0691
N -1.6792 0.9505 -0.4901
N -1.7857 0.9930 -2.8576
C -2.2328 1.3022 -1.6471
C -0.7541 -0.5196 1.9628
N -3.9642 0.5213 3.1988
H 1.3847 2.0314 -0.7264
H -3.1291 1.9046 -1.5915
H -0.3144 0.0028 -3.8801
C 1.3426 -1.8977 -3.0360
O -4.5854 0.0480 4.3257
O -0.3352 -1.3446 2.7524
C 0.9442 1.1329 1.1886
C 1.9274 1.5910 0.1136
F 2.3323 -2.7861 -2.8959
H -2.2325 0.7373 1.3484
C -2.8271 -0.1157 3.1419
H -1.9397 -1.6763 4.5172
F 1.5830 -1.2262 -4.1721
H 2.5152 2.4012 0.5452
H 3.8739 0.9261 -0.5072
C 2.8772 0.4975 -0.4010

Rotational constants (GHz): 0.457, 0.125, 0.119

COOC(C)C, C4H10O2

16
COOC(C)C C4H10O2
H 0.3787 0.9896 -2.1796
H -0.1253 1.7129 2.9534
O -0.7958 0.6254 1.4268
C 0.5105 0.7620 -1.1222
H 1.5187 0.3747 -0.9743
C -0.3385 -1.5987 -1.3739
H 0.3497 -0.0025 3.0283
H 1.1686 1.0969 1.8866
H -1.0922 -2.3088 -1.0416
H 0.3974 1.6847 -0.5577
O -0.3773 -0.5694 0.7090
H -0.4318 -1.4656 -2.4503
C -0.5106 -0.2653 -0.6781
H -1.5226 0.1146 -0.8389
C 0.2226 0.8597 2.3744
H 0.6477 -2.0102 -1.1620

Rotational constants (GHz): 6.850, 2.201, 1.882

NCc1nc(Cc2ccccc2)co1, C11H12N2O

26
NCc1nc(Cc2ccccc2)co1 C11H12N2O
H 4.3619 0.0394 2.0160
H 4.0157 2.1877 0.8355
C -3.6227 -0.8714 0.7527
O -2.8359 1.1814 -0.2987
C 2.3948 1.4463 -0.3585
C -0.8692 0.5590 -1.0810
H 0.6490 1.3848 -2.3001
C 3.3922 1.3352 0.6055
C 0.4859 0.4889 -1.7014
H 1.1515 -1.6937 -0.2327
H 0.5144 -0.3674 -2.3771
H -4.5479 -0.8657 0.1752
H 2.2475 2.3872 -0.8735
C -2.5803 -0.1143 -0.0091
H -3.0353 -2.7304 0.2138
C 1.7860 -0.8486 -0.0025
N -3.2624 -2.2388 1.0686
C 2.7806 -0.9623 0.9611
H 2.9277 -1.9035 1.4721
H -3.8358 -0.3315 1.6758
C 1.5838 0.3586 -0.6721
C 3.5867 0.1297 1.2686
H -2.4090 -2.2422 1.6123
N -1.4421 -0.5432 -0.4410
C -1.7248 1.5973 -0.9886
H -1.7123 2.6176 -1.3210

Rotational constants (GHz): 1.327, 0.384, 0.327

CP(C)[C@@H]1[C@@H](Cl)CNCCCN1C(N)=O, C9H19ClN3OP

34
CP(C)[C@@H]1[C@@H](Cl)CNCCCN1C(N)=O C9H19ClN3OP
H 0.4723 0.2458 1.1443
H 2.9372 -2.2056 0.0310
C -0.1571 0.6398 0.3479
N -0.5991 -0.5231 -0.4138
H -2.9619 -0.4803 0.9826
H 1.2118 -3.3083 -1.1134
H -0.2138 1.2959 3.1979
C -0.0037 -1.8346 -0.1381
C -0.8466 2.0727 2.7659
N 2.4137 -0.2534 -0.3198
C 0.7490 1.5316 -0.5115
C -1.4246 -0.4707 -1.5087
H 0.1809 2.1203 -1.2268
H -0.8005 -2.5718 -0.2107
C 2.4871 -1.6332 -0.7820
C 1.1145 -2.2209 -1.1070
O -1.6764 -1.4654 -2.1728
P -1.5955 1.5345 1.1802
H -2.6560 0.6872 -2.5432
H -1.6649 2.2850 3.4547
C -2.4806 0.0513 1.8007
H 2.5399 1.3830 -1.6779
H -0.2627 2.9777 2.6317
H 1.3180 0.1806 -2.0493
H 0.3623 -1.8162 0.8880
H 0.7915 -1.9499 -2.1114
C 1.8105 0.7051 -1.2303
N -1.9157 0.7717 -1.8672
Cl 1.5652 2.7331 0.5516
H 3.3150 0.0663 -0.0019
H -1.8087 -0.6325 2.3223
H 3.1342 -1.7593 -1.6607
H -3.2528 0.3837 2.4944
H -2.0827 1.4599 -1.1467

Rotational constants (GHz): 0.561, 0.470, 0.335

C[Si](C)(C)NC(=O)c1ncc(Cl)o1, C7H11ClN2O2Si

24
C[Si](C)(C)NC(=O)c1ncc(Cl)o1 C7H11ClN2O2Si
Cl -2.9823 -3.4880 -3.9631
C -2.0296 -2.2618 -3.3069
H -1.3118 2.0150 1.9600
H -1.2942 -0.9220 -4.8796
H -0.3391 1.6098 3.3762
H 2.2044 -0.1762 3.0357
H 0.3315 0.6840 -1.1172
C 1.7408 2.3119 0.8673
H 2.6393 -0.7682 1.4304
N -0.7443 -0.5263 -2.8212
H 2.1720 2.7581 1.7646
O -1.0225 -1.5620 0.5831
C -0.6902 1.2410 2.4110
H 1.2123 -1.4114 2.2514
Si 0.7422 0.8070 1.3142
C -1.3643 -1.2148 -3.8491
H 1.1253 3.0721 0.3847
C -0.6589 -0.8693 -0.3493
O -1.8498 -2.2580 -1.9636
N 0.1275 0.2278 -0.2394
C 1.8011 -0.5110 2.0786
H 2.5634 2.0611 0.1964
C -1.0635 -1.1805 -1.7495
H -1.3095 0.3617 2.5854

Rotational constants (GHz): 1.782, 0.245, 0.231

C[C@@H]1N[C@@]23[C@@H]([C@H](C)Cl)CO[C@]2(C(F)(F)F)CN[C@@]3(F)S1, C11H15ClF4N2OS

35
C[C@@H]1N[C@@]23[C@@H]([C@H](C)Cl)CO[C@]2(C(F)(F)F)CN[C@@]3(F)S1 C11H15ClF4N2OS
O -2.0221 -1.1229 0.8648
H 1.9150 3.0036 -2.7220
C 1.9336 -1.1878 2.9302
F -3.8749 0.1413 -0.7114
C 0.5037 1.7342 -1.7043
H -2.4193 -2.2834 -1.2824
C -1.1119 -0.7094 1.8815
H 0.4326 -1.7648 0.9320
C 1.4479 -0.2034 1.8845
C 0.5298 -0.9121 -1.3514
H 2.2411 -0.0065 1.1662
H -0.1395 -2.5447 -2.3847
H 2.8160 -0.8031 3.4348
H 0.9147 1.5801 0.2871
N -0.3421 -2.0193 -1.5460
F -2.6818 1.4879 0.4671
C 1.7099 2.6491 -1.7142
Cl 1.1507 1.3842 2.6976
H 1.5158 3.5154 -1.0802
C -1.7050 -1.4944 -1.4999
N 0.1868 1.3030 -0.3546
C 0.2191 -0.7169 1.1530
H -1.1763 -1.4396 2.6839
H -0.3494 2.2378 -2.1507
H 1.1625 -1.3706 3.6766
C -1.6513 -0.4919 -0.3469
H -1.9850 -0.9820 -2.4247
S 0.7622 0.2244 -2.7385
H -1.3678 0.2809 2.2601
F 1.7711 -1.3920 -0.9620
C -2.6439 0.6472 -0.5618
H 2.5904 2.1230 -1.3468
H 2.1866 -2.1309 2.4463
C -0.1360 -0.0915 -0.2168
F -2.3832 1.3552 -1.6666

Rotational constants (GHz): 0.367, 0.294, 0.249